Heats of reaction (computed, gas phase, 298.15 K, machine-learned potential, ±3 kJ/mol)

{"reaction": "CS(=O)(=O)COC(=O)C(N)S + methane (C) -> CC(N)S + CS(=O)(=O)COC=O", "delta_h_kj_per_mol": 30}
{"reaction": "CS(=O)(=O)COC(=O)C(N)S + water (O) -> CS(=O)(=O)CO + NC(S)C(=O)O", "delta_h_kj_per_mol": -4}
{"reaction": "CS(=O)(=O)COC(=O)C(N)S + chlorine (ClCl) -> CS(=O)(=O)COC(=O)C(N)(S)Cl + hydrogen chloride (Cl)", "delta_h_kj_per_mol": -116}
{"reaction": "CS(=O)(=O)COC(=O)C(N)S + methane (C) -> CC(=O)OCS(C)(=O)=O + NCS", "delta_h_kj_per_mol": 8}
{"reaction": "CS(=O)(=O)COC(=O)C(N)[N+](=O)[O-] + chlorine (ClCl) -> NC(C(=O)OCS(=O)(=O)CCl)[N+](=O)[O-] + hydrogen chloride (Cl)", "delta_h_kj_per_mol": -92}
{"reaction": "CS(=O)(=O)COC(=O)C(N)[N+](=O)[O-] + chlorine (ClCl) -> CS(=O)(=O)C(Cl)OC(=O)C(N)[N+](=O)[O-] + hydrogen chloride (Cl)", "delta_h_kj_per_mol": -109}
{"reaction": "CS(=O)(=O)COC(=O)C(N)[N+](=O)[O-] + 3 hydrogen ([H][H]) -> CS(=O)(=O)COC(=O)C(N)N + 2 water (O)", "delta_h_kj_per_mol": -458}
{"reaction": "CS(=O)(=O)COC(=O)C(N)[N+](=O)[O-] + water (O) -> CS(=O)(=O)CO + NC(C(=O)O)[N+](=O)[O-]", "delta_h_kj_per_mol": -6}
{"reaction": "CSC(N)C(=O)OCBr + chlorine (ClCl) -> CSC(N)C(=O)OC(Cl)Br + hydrogen chloride (Cl)", "delta_h_kj_per_mol": -109}
{"reaction": "CSC(N)C(=O)OCBr + methane (C) -> CSC(C)N + O=COCBr", "delta_h_kj_per_mol": 37}
{"reaction": "CSC(N)C(=O)OCBr + water (O) -> CSC(N)C(=O)O + OCBr", "delta_h_kj_per_mol": 0}
{"reaction": "CSC(N)C(=O)OCBr + hydrogen peroxide (OO) -> CS(=O)C(N)C(=O)OCBr + water (O)", "delta_h_kj_per_mol": -213}